**Reaction energies, computed (isolated molecules, 298.15 K, ±3 kJ/mol)**

reaction: type; heat of reaction (kJ/mol)
FC(F)(F)c1ccc(S)[nH]1 + ClCl = FC(F)(F)c1cc(Cl)c(S)[nH]1 + Cl: chlorination of the aromatic ring; -108
FC(F)(F)c1ccc(S)[nH]1 + ClCl = FC(F)(F)c1[nH]c(S)cc1Cl + Cl: chlorination of the aromatic ring; -105
FC(F)(F)c1ccc(S)[nH]1 + O[N+](=O)[O-] = O=[N+]([O-])c1cc(C(F)(F)F)[nH]c1S + O: nitration of the aromatic ring with nitric acid; -119
FC(F)(F)c1ccc(S)[nH]1 + O[N+](=O)[O-] = O=[N+]([O-])c1cc(S)[nH]c1C(F)(F)F + O: nitration of the aromatic ring with nitric acid; -104
FC(F)c1ccc(C2CCC2)[nH]1 + ClCl = FC(F)c1[nH]c(C2CCC2)cc1Cl + Cl: chlorination of the aromatic ring; -114
FC(F)c1ccc(C2CCC2)[nH]1 + ClCl = FC(F)c1cc(Cl)c(C2CCC2)[nH]1 + Cl: chlorination of the aromatic ring; -115
FC(F)c1ccc(C2CCC2)[nH]1 + ClCl = FC(F)(Cl)c1ccc(C2CCC2)[nH]1 + Cl: chlorination of a saturated carbon; -121
FC(F)c1ccc(C2CCC2)[nH]1 + O[N+](=O)[O-] = O=[N+]([O-])c1cc(C(F)F)[nH]c1C1CCC1 + O: nitration of the aromatic ring with nitric acid; -130
FCc1ccc(OC(F)(F)F)[nH]1 + ClCl = FC(Cl)c1ccc(OC(F)(F)F)[nH]1 + Cl: chlorination of a saturated carbon; -125
FCc1ccc(OC(F)(F)F)[nH]1 + ClCl = FCc1cc(Cl)c(OC(F)(F)F)[nH]1 + Cl: chlorination of the aromatic ring; -106
FCc1ccc(OC(F)(F)F)[nH]1 + O[N+](=O)[O-] = O=[N+]([O-])c1cc(OC(F)(F)F)[nH]c1CF + O: nitration of the aromatic ring with nitric acid; -126
FCc1ccc(OC(F)(F)F)[nH]1 + C = CF + Cc1ccc(OC(F)(F)F)[nH]1: exchange of groups with methane; 17
Fc1ccc(-c2ccc(-c3cccs3)[nH]2)cc1 + ClCl = Fc1ccc(-c2[nH]c(-c3cccs3)cc2Cl)cc1 + Cl: chlorination of the aromatic ring; -113
Fc1ccc(-c2ccc(-c3cccs3)[nH]2)cc1 + O[N+](=O)[O-] = O=[N+]([O-])c1cc(-c2ccc(F)cc2)[nH]c1-c1cccs1 + O: nitration of the aromatic ring with nitric acid; -122
Fc1ccc(-c2ccc(-c3cccs3)[nH]2)cc1 + ClCl = Fc1ccc(-c2ccc(-c3ccc(Cl)s3)[nH]2)cc1 + Cl: chlorination of the aromatic ring; -107
Fc1ccc(-c2ccc(-c3cccs3)[nH]2)cc1 + O[N+](=O)[O-] = O=[N+]([O-])c1cc(F)ccc1-c1ccc(-c2cccs2)[nH]1 + O: nitration of the aromatic ring with nitric acid; -109
Fc1ccc(-c2ccc[nH]2)cc1 + O[N+](=O)[O-] = O=[N+]([O-])c1cc(F)ccc1-c1ccc[nH]1 + O: nitration of the aromatic ring with nitric acid; -108
Fc1ccc(-c2ccc[nH]2)cc1 + ClCl = Fc1ccc(-c2ccc(Cl)[nH]2)cc1 + Cl: chlorination of the aromatic ring; -113
Fc1ccc(-c2ccc[nH]2)cc1 + O[N+](=O)[O-] = O=[N+]([O-])c1c[nH]c(-c2ccc(F)cc2)c1 + O: nitration of the aromatic ring with nitric acid; -128
Fc1ccc(-c2ccc[nH]2)cc1 + ClCl = Fc1ccc(-c2ccc[nH]2)c(Cl)c1 + Cl: chlorination of the aromatic ring; -117